## Geometry (computed, isolated molecules, Å, at the energy minimum)

### COC(=O)c1cc(C(C)C)no1, C8H11NO3

23
C8H11NO3
C 3.894 2.423 1.486
O 2.925 1.368 1.406
C 1.961 1.582 0.514
O 1.868 2.555 -0.189
C 0.985 0.475 0.468
C -0.119 0.333 -0.304
C -0.644 -0.928 0.097
C -1.864 -1.633 -0.404
C -3.114 -0.801 -0.131
C -1.727 -1.945 -1.892
N 0.100 -1.473 1.029
O 1.142 -0.586 1.274
H 4.602 2.105 2.241
H 3.411 3.352 1.774
H 4.384 2.554 0.525
H -0.486 1.025 -1.039
H -1.930 -2.569 0.153
H -3.220 -0.583 0.931
H -3.072 0.146 -0.670
H -4.003 -1.336 -0.463
H -0.841 -2.546 -2.089
H -1.650 -1.025 -2.473
H -2.601 -2.492 -2.245

Rotational constants (GHz): 2.608, 0.438, 0.409

### CO[C@H]1Nc2cc(SC)cc(C(C)=O)c2[C@]1(S)C(F)(F)P(C)C, C15H20F2NO2PS2

43
C15H20F2NO2PS2
C -2.433 1.519 2.968
O -1.781 1.718 1.719
C -1.244 0.547 1.205
N -2.246 -0.278 0.520
C -1.540 -0.896 -0.541
C -2.016 -1.967 -1.284
C -1.204 -2.481 -2.293
S -1.648 -3.836 -3.319
C -3.235 -4.335 -2.645
C 0.052 -1.912 -2.531
C 0.506 -0.818 -1.799
C 1.792 -0.180 -2.245
C 3.044 -0.996 -2.111
O 1.787 0.940 -2.712
C -0.292 -0.318 -0.769
C -0.117 0.847 0.181
S -0.495 2.424 -0.667
C 1.227 0.887 0.922
F 1.541 -0.414 1.264
F 2.219 1.271 0.068
P 1.295 1.835 2.553
C 1.398 3.566 1.966
C 3.075 1.527 2.879
H -2.833 2.483 3.265
H -1.715 1.173 3.714
H -3.245 0.797 2.874
H -0.812 -0.061 2.008
H -2.981 0.325 0.164
H -2.983 -2.385 -1.054
H -3.543 -5.197 -3.231
H -3.978 -3.548 -2.756
H -3.143 -4.627 -1.602
H 0.671 -2.318 -3.322
H 3.211 -1.195 -1.052
H 3.887 -0.456 -2.531
H 2.925 -1.961 -2.604
H 0.306 2.153 -1.710
H 0.411 3.931 1.696
H 2.068 3.670 1.114
H 1.778 4.159 2.798
H 3.353 2.108 3.758
H 3.234 0.475 3.102
H 3.704 1.823 2.042

Rotational constants (GHz): 0.352, 0.149, 0.124

### CO[C@H]1Nc2cc(SC)cc(C(C)=O)c2[C@@]1(S)C(F)(F)P(C)C, C15H20F2NO2PS2

43
C15H20F2NO2PS2
C 2.991 1.979 1.215
O 1.765 1.325 0.944
C 1.669 0.908 -0.400
N 2.236 -0.407 -0.614
C 1.224 -1.354 -0.486
C 1.389 -2.720 -0.297
C 0.248 -3.518 -0.266
S 0.274 -5.257 -0.021
C 2.024 -5.602 0.183
C -1.015 -2.943 -0.447
C -1.161 -1.574 -0.665
C -2.535 -1.077 -1.018
C -3.612 -1.244 0.012
O -2.744 -0.586 -2.108
C -0.028 -0.763 -0.646
C 0.170 0.726 -0.790
S 0.046 1.282 -2.530
C -0.739 1.606 0.084
F -0.820 1.066 1.334
F -2.019 1.525 -0.397
P -0.151 3.416 0.139
C -1.620 4.238 -0.585
C -0.456 3.742 1.917
H 3.095 2.872 0.594
H 2.972 2.265 2.262
H 3.848 1.320 1.047
H 2.158 1.650 -1.035
H 3.106 -0.589 -0.139
H 2.379 -3.136 -0.183
H 2.586 -5.341 -0.711
H 2.093 -6.675 0.343
H 2.429 -5.087 1.051
H -1.888 -3.583 -0.453
H -3.343 -0.653 0.889
H -4.563 -0.908 -0.390
H -3.680 -2.283 0.333
H -1.114 0.651 -2.770
H -1.463 5.314 -0.506
H -1.695 3.978 -1.639
H -2.545 3.970 -0.080
H 0.263 3.188 2.516
H -0.307 4.808 2.088
H -1.463 3.467 2.225

Rotational constants (GHz): 0.357, 0.151, 0.127

### C[C@](CN)(CC(F)(F)/C=N/O)c1ccc(Oc2nnno2)s1, C11H13F2N5O3S

35
C11H13F2N5O3S
C -1.412 -2.049 1.183
C -0.144 -1.799 0.365
C -0.095 -2.882 -0.734
N 1.091 -2.772 -1.574
C 1.123 -1.943 1.224
C 1.189 -1.133 2.505
F 0.362 -1.668 3.437
F 2.460 -1.270 3.004
C 0.935 0.342 2.376
N -0.144 0.832 2.831
O -0.194 2.205 2.597
C -0.176 -0.439 -0.299
C 0.846 0.253 -0.888
C 0.464 1.507 -1.452
C -0.865 1.716 -1.266
O -1.695 2.772 -1.605
C -1.222 3.823 -2.230
N -0.026 4.087 -2.666
N -0.172 5.332 -3.228
N -1.335 5.771 -3.140
O -2.108 4.773 -2.460
S -1.658 0.444 -0.429
H -2.283 -2.085 0.527
H -1.572 -1.278 1.933
H -1.340 -3.008 1.696
H -0.070 -3.854 -0.239
H -1.035 -2.824 -1.295
H 1.229 -3.624 -2.098
H 0.975 -2.026 -2.247
H 1.999 -1.701 0.628
H 1.230 -2.985 1.531
H 1.688 0.947 1.881
H -1.031 2.455 2.995
H 1.861 -0.114 -0.919
H 1.125 2.195 -1.947

Rotational constants (GHz): 0.486, 0.143, 0.128